Reaction enthalpies from bond strengths (computed, gas phase, 298.15 K, bond dissociation enthalpies in kcal/mol, ±0.5 kcal/mol)

C#CCC(C)COC + O -> C#CCC(O)COC + C
Broken: C-C in C#CCC(C)COC 91.2, O-H in O 118.6
Formed: C-O in C#CCC(O)COC 98.8, C-H in C 104.7
ΔH = 209.8 - 203.5 = 6.3 kcal/mol